# Bond dissociation enthalpy by substituent, computed (gas phase, 298.15 K, from a machine-learned potential, ±2 kJ/mol)

| substituent | molecule | product | bond dissociation enthalpy (kJ/mol) |
| --- | --- | --- | --- |
| isopropyl | CC(C)c1cccc(OCC2CC2)c1 | CC(C)c1[c]c(OCC2CC2)ccc1 + [H] | 467.5 |
| carbamoyl | NC(=O)c1cccc(OCC2CC2)c1 | NC(=O)c1[c]c(OCC2CC2)ccc1 + [H] | 467.7 |
| benzyl | c1ccc(Cc2cccc(OCC3CC3)c2)cc1 | [c]1c(Cc2ccccc2)cccc1OCC1CC1 + [H] | 468.1 |
| acetamido | CC(=O)Nc1cccc(OCC2CC2)c1 | CC(=O)Nc1[c]c(OCC2CC2)ccc1 + [H] | 470.7 |
| aminomethyl | NCc1cccc(OCC2CC2)c1 | NCc1[c]c(OCC2CC2)ccc1 + [H] | 470.8 |
| mercapto | Sc1cccc(OCC2CC2)c1 | Sc1[c]c(OCC2CC2)ccc1 + [H] | 471.8 |
| amino | Nc1cccc(OCC2CC2)c1 | Nc1[c]c(OCC2CC2)ccc1 + [H] | 474.5 |
| methoxy | COc1cccc(OCC2CC2)c1 | COc1[c]c(OCC2CC2)ccc1 + [H] | 474.9 |
| bromo | Brc1cccc(OCC2CC2)c1 | Brc1[c]c(OCC2CC2)ccc1 + [H] | 475.9 |
| hydroxy | Oc1cccc(OCC2CC2)c1 | Oc1[c]c(OCC2CC2)ccc1 + [H] | 476.4 |
| carboxy | O=C(O)c1cccc(OCC2CC2)c1 | O=C(O)c1[c]c(OCC2CC2)ccc1 + [H] | 476.6 |
| formyl | O=Cc1cccc(OCC2CC2)c1 | O=Cc1[c]c(OCC2CC2)ccc1 + [H] | 477.8 |

| substituent | molecule | product | bond dissociation enthalpy (kJ/mol) |
| --- | --- | --- | --- |
| phenyl | c1ccc(-c2cc(C3CC3)no2)cc1 | [c]1c(C2CC2)noc1-c1ccccc1 + [H] | 503.5 |
| cyclopropyl | c1c(C2CC2)noc1C1CC1 | [c]1c(C2CC2)noc1C1CC1 + [H] | 504.2 |
| isopropyl | CC(C)c1cc(C2CC2)no1 | CC(C)c1[c]c(C2CC2)no1 + [H] | 504.4 |
| dimethylamino | CN(C)c1cc(C2CC2)no1 | CN(C)c1[c]c(C2CC2)no1 + [H] | 505.1 |
| amino | Nc1cc(C2CC2)no1 | Nc1[c]c(C2CC2)no1 + [H] | 507.1 |
| trifluoromethyl | FC(F)(F)c1cc(C2CC2)no1 | FC(F)(F)c1[c]c(C2CC2)no1 + [H] | 508.6 |
| mercapto | Sc1cc(C2CC2)no1 | Sc1[c]c(C2CC2)no1 + [H] | 508.6 |
| cyano | N#Cc1cc(C2CC2)no1 | N#Cc1[c]c(C2CC2)no1 + [H] | 508.7 |
| methoxycarbonyl | COC(=O)c1cc(C2CC2)no1 | COC(=O)c1[c]c(C2CC2)no1 + [H] | 509.4 |
| carboxy | O=C(O)c1cc(C2CC2)no1 | O=C(O)c1[c]c(C2CC2)no1 + [H] | 509.6 |
| fluoro | Fc1cc(C2CC2)no1 | Fc1[c]c(C2CC2)no1 + [H] | 511.8 |
| methylsulfonyl | CS(=O)(=O)c1cc(C2CC2)no1 | CS(=O)(=O)c1[c]c(C2CC2)no1 + [H] | 512.0 |

| substituent | molecule | product | bond dissociation enthalpy (kJ/mol) |
| --- | --- | --- | --- |
| H | CSCB(O)O | C[S] + [CH2]B(O)O | 296.1 |
| phenoxy | OB(O)CSCOc1ccccc1 | [CH2]B(O)O + [S]COc1ccccc1 | 299.9 |
| hydroxy | OCSCB(O)O | OC[S] + [CH2]B(O)O | 305.3 |
| 2-oxopropyl | CC(=O)CCSCB(O)O | CC(=O)CC[S] + [CH2]B(O)O | 306.2 |
| 4-nitrophenyl | O=[N+]([O-])c1ccc(CSCB(O)O)cc1 | O=[N+]([O-])c1ccc(C[S])cc1 + [CH2]B(O)O | 308.8 |
| methylsulfinyl | CS(=O)CSCB(O)O | CS(=O)C[S] + [CH2]B(O)O | 320.6 |